Bond lengths and angles (calculated, isolated molecules, atoms numbered as in the SMILES, hydrogens last)

**CSc1nc(B(O)O)c[nH]1**

| bond | length (Å) |
| --- | --- |
| C1-S2 | 1.798 |
| S2-C3 | 1.745 |
| C3:N4 | 1.308 |
| N4:C5 | 1.400 |
| C5-B6 | 1.548 |
| B6-O7 | 1.362 |
| B6-O8 | 1.362 |
| C5:C9 | 1.367 |
| C9:N10 | 1.374 |
| N10:C3 | 1.364 |

| angle | value (degrees) |
| --- | --- |
| C1-S2-C3 | 98.3 |
| S2-C3-N4 | 127.5 |
| S2-C3-N10 | 120.9 |
| N4-C3-N10 | 111.7 |
| C3-N4-C5 | 105.7 |
| N4-C5-B6 | 119.0 |
| N4-C5-C9 | 109.2 |
| B6-C5-C9 | 131.8 |
| C5-B6-O7 | 119.2 |
| C5-B6-O8 | 120.6 |
| O7-B6-O8 | 120.2 |
| C5-C9-N10 | 106.2 |
| C9-N10-C3 | 107.2 |

**ON[C@]1(SCc2nnns2)CC[C@H](O)[C@H]2OCCC[C@H]21**

| bond | length (Å) |
| --- | --- |
| O1-N2 | 1.434 |
| N2-C3 | 1.461 |
| C3-S4 | 1.848 |
| S4-C5 | 1.820 |
| C5-C6 | 1.489 |
| C6:N7 | 1.310 |
| N7:N8 | 1.356 |
| N8:N9 | 1.277 |
| N9:S10 | 1.680 |
| C3-C11 | 1.527 |
| C11-C12 | 1.526 |
| C12-C13 | 1.513 |
| C13-O14 | 1.414 |
| C13-C15 | 1.522 |
| C15-O16 | 1.425 |
| O16-C17 | 1.423 |
| C17-C18 | 1.514 |
| C18-C19 | 1.525 |
| C19-C20 | 1.531 |
| C20-C3 | 1.549 |
| S10:C6 | 1.699 |
| C20-C15 | 1.538 |

| angle | value (degrees) |
| --- | --- |
| O1-N2-C3 | 110.1 |
| N2-C3-S4 | 112.9 |
| N2-C3-C11 | 110.0 |
| N2-C3-C20 | 104.3 |
| S4-C3-C11 | 111.3 |
| S4-C3-C20 | 106.2 |
| C11-C3-C20 | 111.9 |
| C3-S4-C5 | 104.1 |
| S4-C5-C6 | 107.4 |
| C5-C6-N7 | 122.7 |
| C5-C6-S10 | 125.9 |
| N7-C6-S10 | 111.4 |
| C6-N7-N8 | 111.4 |
| N7-N8-N9 | 116.0 |

**ON[C@]1(SCc2nnns2)CC[C@@H](O)[C@H]2OCCC[C@@H]21**

| bond | length (Å) |
| --- | --- |
| O1-N2 | 1.421 |
| N2-C3 | 1.458 |
| C3-S4 | 1.842 |
| S4-C5 | 1.815 |
| C5-C6 | 1.491 |
| C6:N7 | 1.313 |
| N7:N8 | 1.353 |
| N8:N9 | 1.277 |
| N9:S10 | 1.680 |
| C3-C11 | 1.535 |
| C11-C12 | 1.528 |
| C12-C13 | 1.515 |
| C13-O14 | 1.418 |
| C13-C15 | 1.522 |
| C15-O16 | 1.420 |
| O16-C17 | 1.421 |
| C17-C18 | 1.514 |
| C18-C19 | 1.523 |
| C19-C20 | 1.531 |
| C20-C3 | 1.548 |
| S10:C6 | 1.694 |
| C20-C15 | 1.533 |

| angle | value (degrees) |
| --- | --- |
| O1-N2-C3 | 113.1 |
| N2-C3-S4 | 108.9 |
| N2-C3-C11 | 105.7 |
| N2-C3-C20 | 118.7 |
| S4-C3-C11 | 109.5 |
| S4-C3-C20 | 105.4 |
| C11-C3-C20 | 108.5 |
| C3-S4-C5 | 100.7 |
| S4-C5-C6 | 110.9 |
| C5-C6-N7 | 123.5 |
| C5-C6-S10 | 125.7 |
| N7-C6-S10 | 110.8 |
| C6-N7-N8 | 111.9 |
| N7-N8-N9 | 115.9 |

**NCNC(=O)OCC(F)(F)F**

| bond | length (Å) |
| --- | --- |
| N1-C2 | 1.439 |
| C2-N3 | 1.460 |
| N3-C4 | 1.346 |
| C4=O5 | 1.208 |
| C4-O6 | 1.367 |
| O6-C7 | 1.412 |
| C7-C8 | 1.511 |
| C8-F9 | 1.336 |
| C8-F10 | 1.333 |
| C8-F11 | 1.335 |

| angle | value (degrees) |
| --- | --- |
| N1-C2-N3 | 116.5 |
| C2-N3-C4 | 119.7 |
| N3-C4-O5 | 125.6 |
| N3-C4-O6 | 110.0 |
| O5-C4-O6 | 124.4 |
| C4-O6-C7 | 115.4 |
| O6-C7-C8 | 109.3 |
| C7-C8-F9 | 109.7 |
| C7-C8-F10 | 111.8 |
| C7-C8-F11 | 111.9 |
| F9-C8-F10 | 108.1 |
| F9-C8-F11 | 107.7 |
| F10-C8-F11 | 107.4 |

**COC(=O)COC(=O)OCc1ccncc1**

| bond | length (Å) |
| --- | --- |
| C1-O2 | 1.435 |
| O2-C3 | 1.332 |
| C3=O4 | 1.202 |
| C3-C5 | 1.517 |
| C5-O6 | 1.421 |
| O6-C7 | 1.335 |
| C7=O8 | 1.202 |
| C7-O9 | 1.332 |
| O9-C10 | 1.441 |
| C10-C11 | 1.502 |
| C11:C12 | 1.392 |
| C12:C13 | 1.388 |
| C13:N14 | 1.337 |
| N14:C15 | 1.335 |
| C15:C16 | 1.391 |
| C16:C11 | 1.389 |

| angle | value (degrees) |
| --- | --- |
| C1-O2-C3 | 114.7 |
| O2-C3-O4 | 125.3 |
| O2-C3-C5 | 112.7 |
| O4-C3-C5 | 122.0 |
| C3-C5-O6 | 113.5 |
| C5-O6-C7 | 113.1 |
| O6-C7-O8 | 125.6 |
| O6-C7-O9 | 108.2 |
| O8-C7-O9 | 126.2 |
| C7-O9-C10 | 113.5 |
| O9-C10-C11 | 109.9 |
| C10-C11-C12 | 120.4 |
| C10-C11-C16 | 121.7 |
| C12-C11-C16 | 117.9 |

**CC(=O)CC(=O)c1cccc(Br)c1**

| bond | length (Å) |
| --- | --- |
| C1-C2 | 1.502 |
| C2=O3 | 1.210 |
| C2-C4 | 1.525 |
| C4-C5 | 1.521 |
| C5=O6 | 1.214 |
| C5-C7 | 1.491 |
| C7:C8 | 1.395 |
| C8:C9 | 1.391 |
| C9:C10 | 1.389 |
| C10:C11 | 1.392 |
| C11-Br12 | 1.888 |
| C11:C13 | 1.382 |
| C13:C7 | 1.398 |

| angle | value (degrees) |
| --- | --- |
| C1-C2-O3 | 123.0 |
| C1-C2-C4 | 116.0 |
| O3-C2-C4 | 120.9 |
| C2-C4-C5 | 109.8 |
| C4-C5-O6 | 120.1 |
| C4-C5-C7 | 118.7 |
| O6-C5-C7 | 121.2 |
| C5-C7-C8 | 122.3 |
| C5-C7-C13 | 117.5 |
| C8-C7-C13 | 120.2 |
| C7-C8-C9 | 119.7 |
| C8-C9-C10 | 120.5 |
| C9-C10-C11 | 119.1 |
| C10-C11-Br12 | 119.1 |